## Computed bond strengths (gas phase, 298.15 K, from a machine-learned potential, ±1.9 kJ/mol)

### CN(CN)C(=O)CC1CC1

bond: radicals formed, bond dissociation enthalpy (kJ/mol)
- C-N: methyl radical ([CH3]) + NC[N]C(=O)CC1CC1, 371
- C-N: C[N]C(=O)CC1CC1 + [CH2]N, 357
- C-N: [CH2]N(C)C(=O)CC1CC1 + amino radical ([NH2]), 344
- C-N: C[N]CN + O=[C]CC1CC1, 376
- C-C: CN([C]=O)CN + [CH2]C1CC1, 344
- C-C: [CH2]C(=O)N(C)CN + [CH]1CC1, 397
- C-H: [CH2]N(CN)C(=O)CC1CC1 + hydrogen atom ([H]), 383
- C-H: CN([CH]N)C(=O)CC1CC1 + hydrogen atom ([H]), 387
- N-H: CN(C[NH])C(=O)CC1CC1 + hydrogen atom ([H]), 425
- C-H: CN(CN)C(=O)[CH]C1CC1 + hydrogen atom ([H]), 379
- C-H: CN(CN)C(=O)C[C]1CC1 + hydrogen atom ([H]), 443
- C-H: CN(CN)C(=O)CC1[CH]C1 + hydrogen atom ([H]), 455

### CN(CN)C(=O)CCl

- C-N: methyl radical ([CH3]) + NC[N]C(=O)CCl, 375
- C-N: C[N]C(=O)CCl + [CH2]N, 360
- C-N: [CH2]N(C)C(=O)CCl + amino radical ([NH2]), 342
- C-N: C[N]CN + O=[C]CCl, 379
- C-C: CN([C]=O)CN + [CH2]Cl, 341
- C-Cl: [CH2]C(=O)N(C)CN + chlorine atom ([Cl]), 329
- C-H: [CH2]N(CN)C(=O)CCl + hydrogen atom ([H]), 386
- C-H: CN([CH]N)C(=O)CCl + hydrogen atom ([H]), 390
- N-H: CN(C[NH])C(=O)CCl + hydrogen atom ([H]), 426
- C-H: CN(CN)C(=O)[CH]Cl + hydrogen atom ([H]), 392

### CN(CN)C(=O)CF

- C-N: methyl radical ([CH3]) + NC[N]C(=O)CF, 378
- C-N: C[N]C(=O)CF + [CH2]N, 363
- C-N: [CH2]N(C)C(=O)CF + amino radical ([NH2]), 345
- C-N: C[N]CN + O=[C]CF, 383
- C-C: CN([C]=O)CN + [CH2]F, 353
- C-F: [CH2]C(=O)N(C)CN + fluorine atom ([F]), 445
- C-H: [CH2]N(CN)C(=O)CF + hydrogen atom ([H]), 390
- C-H: CN([CH]N)C(=O)CF + hydrogen atom ([H]), 389
- N-H: CN(C[NH])C(=O)CF + hydrogen atom ([H]), 428
- C-H: CN(CN)C(=O)[CH]F + hydrogen atom ([H]), 398

### CN(CN)C(=O)CO

- C-N: methyl radical ([CH3]) + NC[N]C(=O)CO, 375
- C-N: C[N]C(=O)CO + [CH2]N, 363
- C-N: [CH2]N(C)C(=O)CO + amino radical ([NH2]), 338
- C-N: C[N]CN + O=[C]CO, 391
- C-C: CN([C]=O)CN + [CH2]O, 353
- C-O: [CH2]C(=O)N(C)CN + hydroxyl radical ([OH]), 389
- C-H: [CH2]N(CN)C(=O)CO + hydrogen atom ([H]), 393
- C-H: CN([CH]N)C(=O)CO + hydrogen atom ([H]), 386
- N-H: CN(C[NH])C(=O)CO + hydrogen atom ([H]), 423
- C-H: CN(CN)C(=O)[CH]O + hydrogen atom ([H]), 353
- O-H: CN(CN)C(=O)C[O] + hydrogen atom ([H]), 452

### CN(CN)C(=O)CS(C)(=O)=O

- C-N: methyl radical ([CH3]) + CS(=O)(=O)CC(=O)[N]CN, 385
- C-N: C[N]C(=O)CS(C)(=O)=O + [CH2]N, 369
- C-N: [CH2]N(C)C(=O)CS(C)(=O)=O + amino radical ([NH2]), 348
- C-N: C[N]CN + CS(=O)(=O)C[C]=O, 404
- C-C: CN([C]=O)CN + [CH2]S(C)(=O)=O, 377
- C-S: [CH2]C(=O)N(C)CN + C[S](=O)=O, 295
- C-S: CN(CN)C(=O)C[S](=O)=O + methyl radical ([CH3]), 314
- C-H: [CH2]N(CN)C(=O)CS(C)(=O)=O + hydrogen atom ([H]), 393
- C-H: CN([CH]N)C(=O)CS(C)(=O)=O + hydrogen atom ([H]), 376
- N-H: CN(C[NH])C(=O)CS(C)(=O)=O + hydrogen atom ([H]), 434
- C-H: CN(CN)C(=O)[CH]S(C)(=O)=O + hydrogen atom ([H]), 423
- C-H: [CH2]S(=O)(=O)CC(=O)N(C)CN + hydrogen atom ([H]), 438

### CN(CO)C(=O)CBr

- C-N: methyl radical ([CH3]) + O=C(CBr)[N]CO, 378
- C-N: C[N]C(=O)CBr + [CH2]O, 383
- C-O: [CH2]N(C)C(=O)CBr + hydroxyl radical ([OH]), 382
- C-N: C[N]CO + O=[C]CBr, 383
- C-C: CN([C]=O)CO + [CH2]Br, 352
- C-Br: [CH2]C(=O)N(C)CO + bromine atom ([Br]), 271
- C-H: [CH2]N(CO)C(=O)CBr + hydrogen atom ([H]), 389
- C-H: CN([CH]O)C(=O)CBr + hydrogen atom ([H]), 400
- O-H: CN(C[O])C(=O)CBr + hydrogen atom ([H]), 449
- C-H: CN(CO)C(=O)[CH]Br + hydrogen atom ([H]), 397